**Computed geometry (gas phase, Å, at the energy minimum)**

**CS[C@H]1CCC[C@H](O)C1, C7H14OS**

23
CS[C@H]1CCC[C@H](O)C1 C7H14OS
H 1.95 2.77 0.92
C 0.02 -1.55 0.66
H -0.72 -1.66 2.47
C -2.03 -0.42 -0.29
C -1.31 -1.75 -0.05
H -0.05 1.24 0.69
O -0.17 -1.04 1.98
C 0.90 -0.54 -0.07
S 1.17 1.97 -1.21
H -2.30 0.01 0.68
H 3.03 1.51 0.28
H 3.06 3.14 -0.41
H -1.94 -2.43 0.52
C -1.13 0.56 -1.04
C 0.17 0.78 -0.28
H -1.11 -2.23 -1.01
H 1.17 -0.95 -1.04
H 0.55 -2.50 0.72
H -2.95 -0.59 -0.84
C 2.42 2.38 0.03
H -1.65 1.51 -1.18
H 1.81 -0.40 0.50
H -0.90 0.17 -2.03

Rotational constants (GHz): 2.394, 0.900, 0.739

**CS[C@H]1CCC[C@@H](O)C1, C7H14OS**

23
CS[C@H]1CCC[C@@H](O)C1 C7H14OS
H -1.90 -2.22 -0.96
C -1.36 -1.33 -0.65
H 0.89 2.46 1.49
H -2.08 -0.68 -0.16
H -1.07 1.48 -0.14
H 1.61 1.38 2.71
C 0.57 -0.51 0.78
C 0.68 1.80 2.34
H 0.56 0.98 -2.36
H -1.56 -0.31 -2.55
C 1.12 0.24 -0.44
C -0.77 -0.62 -1.86
C -0.26 -1.72 0.34
H -0.68 -2.22 1.21
S -0.47 0.49 1.89
H 0.21 2.38 3.13
C 0.05 0.60 -1.47
H 1.85 -0.42 -0.92
O -0.77 1.68 -1.04
H -0.12 -1.31 -2.41
H 1.65 1.14 -0.14
H 1.41 -0.86 1.39
H 0.42 -2.43 -0.15

Rotational constants (GHz): 2.044, 1.170, 0.964

**CNc1nsc(OC)c1C(F)(F)F, C6H7F3N2OS**

20
CNc1nsc(OC)c1C(F)(F)F C6H7F3N2OS
S 0.37 -1.85 -0.89
O -0.99 -1.89 1.46
H -1.50 -3.72 2.13
F -1.10 0.55 2.63
H 1.56 3.24 -2.33
F -1.99 1.68 1.03
C -0.99 -3.30 1.27
C 1.50 2.16 -2.21
C -0.85 1.13 1.46
H 1.07 1.73 -3.11
H -1.52 -3.56 0.36
N 0.83 -0.39 -1.52
F -0.01 2.16 1.70
H 0.04 -3.68 1.23
C -0.38 -1.18 0.51
C 0.43 0.58 -0.72
H 2.50 1.75 -2.09
C -0.27 0.18 0.47
H 0.66 2.54 -0.31
N 0.64 1.88 -1.07

Rotational constants (GHz): 0.827, 0.706, 0.410

**O=C[C@]1(NCc2ccns2)CCC[C@@H](NO)C1, C11H17N3O2S**

34
O=C[C@]1(NCc2ccns2)CCC[C@@H](NO)C1 C11H17N3O2S
C 5.23 2.24 0.68
H 1.76 0.20 1.47
H -4.01 -3.06 1.79
H -2.72 -0.06 -1.96
H 4.12 1.31 2.35
C 3.08 1.51 0.45
H -3.51 -2.11 -0.81
C -0.94 1.57 -0.59
C -0.30 0.19 -0.55
H -1.86 -2.73 -0.75
O -1.60 2.05 0.29
H -0.34 0.12 -2.69
N 1.14 0.49 -0.56
H -2.26 -1.48 -2.88
N 5.07 2.57 -0.59
H -0.63 -0.04 1.57
S 3.55 2.14 -1.06
N -2.49 -1.93 1.69
C -0.62 -0.53 -1.86
C -2.47 -1.82 -0.75
C -2.09 -0.94 -1.94
O -3.91 -2.10 1.78
H -2.87 -0.19 0.58
C 1.71 0.96 0.69
H 1.65 -0.32 -0.90
H -0.13 -1.52 0.73
H 1.06 1.76 1.07
C -2.22 -1.07 0.54
H -0.70 2.14 -1.51
H 6.18 2.45 1.15
C 4.13 1.63 1.32
H -2.27 -1.40 2.53
C -0.76 -0.63 0.65
H 0.01 -1.42 -1.92

Rotational constants (GHz): 1.018, 0.183, 0.172

**CCCSC1(Sc2ccncc2)CCNCC1, C13H20N2S2**

37
CCCSC1(Sc2ccncc2)CCNCC1 C13H20N2S2
H -1.80 -0.66 4.60
C -0.35 0.68 -2.01
S 1.48 1.22 0.02
C 3.08 0.07 -1.89
H -1.82 -2.13 2.57
H -0.07 -2.19 2.59
H 3.30 -3.33 -0.23
H -2.33 -0.17 -2.12
C 2.39 -0.11 -0.69
H -1.71 0.36 2.26
H 1.96 -1.54 0.86
C 3.22 -2.36 -0.68
C -2.46 2.06 -0.61
C 2.47 -1.36 -0.07
H -1.81 0.67 -3.58
S -0.88 -0.68 0.26
H 0.13 -0.26 -2.31
H 4.36 -0.87 -3.33
C -0.93 -1.26 4.33
C -0.86 -0.28 2.02
H -0.04 -0.72 4.62
C 3.81 -0.99 -2.41
H -2.97 2.98 -0.34
C -0.93 -1.56 2.84
C -1.79 0.71 -2.49
H -3.35 2.03 -2.44
H 0.19 1.50 -2.47
N 3.89 -2.19 -1.83
H 3.05 1.02 -2.40
C -1.05 2.09 -0.06
H -1.05 2.19 1.02
N -2.41 1.96 -2.06
C -0.25 0.85 -0.49
H -0.97 -2.18 4.92
H 0.06 0.26 2.23
H -0.54 2.97 -0.47
H -3.01 1.22 -0.15

Rotational constants (GHz): 0.448, 0.314, 0.217

**CC(C)(C)[C@H]1NC[C@]2(C(N)=O)CCC[C@H]2S1, C12H22N2OS**

38
CC(C)(C)[C@H]1NC[C@]2(C(N)=O)CCC[C@H]2S1 C12H22N2OS
H -1.66 2.87 -1.36
C -0.05 -0.63 -3.06
H 0.23 -0.06 3.67
H 3.69 0.57 2.59
H 3.29 -0.85 1.63
H 0.31 2.16 2.45
H -1.96 -2.50 -1.64
H 0.91 -1.31 1.05
C 3.08 0.21 1.76
C -1.40 -1.32 -3.39
H 2.00 2.41 2.86
C -1.58 -0.79 0.39
H 0.81 -1.11 -3.54
N -1.29 1.98 -1.08
H -1.25 -2.27 -3.89
H -0.90 0.96 1.19
C -2.04 0.90 -1.40
S 1.29 0.25 -0.71
H 1.50 2.43 1.17
H 0.23 -1.76 -1.28
H -0.06 0.42 -3.38
C 1.33 1.95 2.13
C 1.60 0.45 2.07
H -0.29 1.88 -0.96
H -1.99 -0.70 -4.06
H -2.60 -0.60 0.72
H -1.37 -1.85 0.55
C 1.28 -0.18 3.42
C 0.02 -0.72 -1.55
N -0.67 -0.02 1.24
H 1.88 0.28 4.20
H 3.40 0.73 0.86
C -1.44 -0.49 -1.11
H -3.19 -1.32 -2.11
H 1.51 -1.25 3.42
C -2.13 -1.50 -2.04
O -3.18 1.01 -1.82
C 0.73 -0.24 1.00

Rotational constants (GHz): 0.928, 0.334, 0.310